**Bonds broken and formed (computed, isolated molecules, 298.15 K, bond dissociation enthalpies in kJ/mol, ±3 kJ/mol)**

N#CCNC(=O)c1cccc(C(=O)O)c1 + ClCl → Cl + N#CC(Cl)NC(=O)c1cccc(C(=O)O)c1: ΔH -103 kJ/mol
  broken: H-C in N#CCNC(=O)c1cccc(C(=O)O)c1 354, Cl-Cl in ClCl 242
  formed: H-Cl in Cl 431, C-Cl in N#CC(Cl)NC(=O)c1cccc(C(=O)O)c1 268

CN(C=O)CB(O)O + F → OB(O)CF + CNC=O: ΔH 52 kJ/mol
  broken: C-N in CN(C=O)CB(O)O 381, F-H in F 570
  formed: C-F in OB(O)CF 445, N-H in CNC=O 454

C=CCOC(=O)C(N)Cc1ccccc1 + OO → Oc1ccccc1 + C=CCOC(=O)C(N)CO: ΔH -224 kJ/mol
  broken: C-C in C=CCOC(=O)C(N)Cc1ccccc1 438, O-O in OO 210
  formed: C-O in Oc1ccccc1 466, C-O in C=CCOC(=O)C(N)CO 406